## Reaction enthalpies from bond strengths (computed, isolated molecules, 298.15 K, bond dissociation enthalpies in kcal/mol, machine-learned potential, ±0.5 kcal/mol)

NC(=O)CS(=O)(=O)NCc1ccccc1 + hydrogen chloride (Cl) → NC(=O)CS(=O)(=O)NCc1ccc(Cl)cc1 + hydrogen ([H][H]); broken C-H in NC(=O)CS(=O)(=O)NCc1ccccc1 112.9, Cl-H in hydrogen chloride (Cl) 103.0; formed C-Cl in NC(=O)CS(=O)(=O)NCc1ccc(Cl)cc1 97.0, H-H in hydrogen ([H][H]) 104.1; ΔH 215.9 - 201.1 = 14.8 kcal/mol

NCCNS(=O)(=O)CC=O + hydrogen bromide (Br) → O=CCS(=O)(=O)NCBr + methylamine (CN); broken C-C in NCCNS(=O)(=O)CC=O 81.1, Br-H in hydrogen bromide (Br) 87.2; formed C-Br in O=CCS(=O)(=O)NCBr 67.7, C-H in methylamine (CN) 92.7; ΔH 168.3 - 160.4 = 7.9 kcal/mol

NCCNS(=O)(=O)CCO + hydrogen sulfide (S) → NCCS + NS(=O)(=O)CCO; broken C-N in NCCNS(=O)(=O)CCO 91.3, S-H in hydrogen sulfide (S) 90.9; formed C-S in NCCS 75.9, N-H in NS(=O)(=O)CCO 106.4; ΔH 182.2 - 182.3 = -0.1 kcal/mol

NCCNS(=O)(=O)CO + chlorine (ClCl) → NCl + O=S(=O)(CO)NCCCl; broken N-C in NCCNS(=O)(=O)CO 89.1, Cl-Cl in chlorine (ClCl) 57.8; formed N-Cl in NCl 61.3, C-Cl in O=S(=O)(CO)NCCCl 84.4; ΔH 146.9 - 145.7 = 1.2 kcal/mol

NCCNS(=O)(=O)Cc1ccccc1 + hydrogen bromide (Br) → NCCNS(=O)(=O)CBr + benzene (c1ccccc1); broken C-C in NCCNS(=O)(=O)Cc1ccccc1 106.7, Br-H in hydrogen bromide (Br) 87.2; formed C-Br in NCCNS(=O)(=O)CBr 69.1, C-H in benzene (c1ccccc1) 112.6; ΔH 193.9 - 181.7 = 12.2 kcal/mol